Geometry of C[C@@H]1C(=O)NC(=O)[C@H]1C(=O)O, C6H7NO4 (computed, isolated molecules, Å, at the energy minimum):

Rotational constants (GHz): 1.692, 0.982, 0.679

18
C[C@@H]1C(=O)NC(=O)[C@H]1C(=O)O C6H7NO4
C 0.4714 1.5886 -1.3772
C 0.4689 0.7631 -0.1029
C 1.7491 -0.0371 0.0674
O 2.8803 0.3312 -0.0871
N 1.3901 -1.3301 0.4643
C 0.0418 -1.5461 0.5023
O -0.5120 -2.5635 0.8626
C -0.6373 -0.2855 -0.0013
C -1.8424 0.1324 0.8342
O -2.1034 1.2844 1.0355
O -2.6070 -0.8658 1.2784
H -0.4397 2.1798 -1.4349
H 0.5289 0.9446 -2.2552
H 1.3284 2.2574 -1.3895
H 0.3973 1.4302 0.7588
H 2.0674 -2.0362 0.7071
H -1.0312 -0.5319 -0.9928
H -2.1505 -1.7154 1.1303